Electron affinities of radicals (computed, gas phase, 298.15 K, ±0.02 eV)

{"radical": "C[N]C1NC(N)(C(F)F)CC1C", "anion": "C[N-]C1NC(N)(C(F)F)CC1C", "electron_affinity_ev": 1.456}
{"radical": "CNC1NC([NH])(C(F)F)CC1C", "anion": "CNC1NC([NH-])(C(F)F)CC1C", "electron_affinity_ev": 1.660}
{"radical": "CNC1[N]C(N)(C(F)F)CC1C", "anion": "CNC1[N-]C(N)(C(F)F)CC1C", "electron_affinity_ev": 1.668}
{"radical": "C=C[C]1CC(Cc2ccccc2)OC1=O", "anion": "C=C[C-]1CC(Cc2ccccc2)OC1=O", "electron_affinity_ev": 1.874}
{"radical": "Cc1cc([N]OC(C)C)cnc1[N+](=O)[O-]", "anion": "Cc1cc([N-]OC(C)C)cnc1[N+](=O)[O-]", "electron_affinity_ev": 2.520}